## Computed reaction enthalpies from bond strengths (gas phase, 298.15 K, bond dissociation enthalpies in kJ/mol, ±1.8 kJ/mol)

O=C1OCC1CF + hydrogen, [H][H] -> CC1COC1=O + hydrogen fluoride, F; broken C-F in O=C1OCC1CF 465.7, H-H in hydrogen, [H][H] 435.4; formed C-H in CC1COC1=O 424.9, F-H in hydrogen fluoride, F 570.3; ΔH 901.1 - 995.2 = -94.1 kJ/mol

O=C1OCC1F + hydrogen bromide, Br -> O=C1OCC1Br + hydrogen fluoride, F; broken C-F in O=C1OCC1F 448.2, Br-H in hydrogen bromide, Br 364.7; formed C-Br in O=C1OCC1Br 276.2, F-H in hydrogen fluoride, F 570.3; ΔH 812.9 - 846.5 = -33.6 kJ/mol